## Computed enthalpies of isomers of C8H13NO3 (isolated molecules, 298.15 K, from a machine-learned potential, ±0.01 eV)

| isomer | relative enthalpy (eV) |
| --- | --- |
| C=C[C@@H](CN)OC(=O)C[C@H]1CO1 | 0.000 |
| C=C[C@@H](CN)OC(=O)C[C@@H]1CO1 | 0.001 |